Computed isomers (gas phase, 298.15 K)

**C12H17FN4O3S2 (±0.014 eV)**

isomer: relative enthalpy (eV)
- O=CN1CCC[C@H](S)[C@]2(S(=O)(=O)c3nc[nH]n3)CCC[C@@]12F: 0.175
- O=CN1CCC[C@H](S)[C@@]2(S(=O)(=O)c3nc[nH]n3)CCC[C@@]12F: 0.099
- O=CN1CCC[C@H](S)[C@@]2(S(=O)(=O)c3nc[nH]n3)CCC[C@]12F: 0.065
- O=CN1CCC[C@H](S)[C@]2(S(=O)(=O)c3nc[nH]n3)CCC[C@]12F: 0.000

**C13H13ClO (±0.011 eV)**

- C=CC(=C)CO/C=C/c1ccc(Cl)cc1: 0.021
- C=CC(=C)CO/C=C\c1ccc(Cl)cc1: 0.000

**C11H11NS (±0.02 eV)**

- c1ccc(CCc2cncs2)cc1: 0.718
- c1ccc(CCc2cscn2)cc1: 0.620
- CNc1cc(S)cc2ccccc12: 0.492
- c1cc2sncc2c2c1CCCC2: 0.211
- c1nc2c3c(ccc2s1)CCCC3: 0.000